Calculated conformers (isolated molecules, atoms numbered as in the SMILES, hydrogens last, ±0.004 eV):

N#C[C@](N)(COC(F)(F)F)[C@@H]1CO1:

conformer,shape,relative energy (eV)
1,C2-C3-N4-H14 -59°; C2-C3-C5-O6 65°; C3-C5-O6-C7 -179°; C5-O6-C7-F8 60°; C2-C3-C11-C12 17°,0.000
2,C2-C3-N4-H14 36°; C2-C3-C5-O6 -63°; C3-C5-O6-C7 178°; C5-O6-C7-F8 60°; C2-C3-C11-C12 -90°; hydrogen bond N4-H···O13 2.30 Å,0.039
3,C2-C3-N4-H14 177°; C2-C3-C5-O6 -59°; C3-C5-O6-C7 178°; C5-O6-C7-F8 -61°; C2-C3-C11-C12 -92°,0.041
4,C2-C3-N4-H14 -73°; C2-C3-C5-O6 64°; C3-C5-O6-C7 -179°; C5-O6-C7-F8 -179°; C2-C3-C11-C12 -116°,0.055
5,C2-C3-N4-H14 177°; C2-C3-C5-O6 -180°; C3-C5-O6-C7 173°; C5-O6-C7-F8 -62°; C2-C3-C11-C12 -83°,0.068

N#C[C@](N)(COc1ccccc1)B(O)O:

conformer,shape,relative energy (eV)
1,C2-C3-N4-H16 -37°; C2-C3-C5-O6 -59°; C3-C5-O6-C7 174°; C5-O6-C7-C8 8°; C2-C3-B13-O14 -96°,0.000
2,C2-C3-N4-H16 78°; C2-C3-C5-O6 -61°; C3-C5-O6-C7 179°; C5-O6-C7-C8 2°; C2-C3-B13-O14 -173°,0.120
3,C2-C3-N4-H16 -70°; C2-C3-C5-O6 69°; C3-C5-O6-C7 -127°; C5-O6-C7-C8 47°; C2-C3-B13-O14 31°; hydrogen bond O15-H···N4 2.22 Å,0.131
4,C2-C3-N4-H16 -64°; C2-C3-C5-O6 -169°; C3-C5-O6-C7 -178°; C5-O6-C7-C8 -2°; C2-C3-B13-O14 -148°; hydrogen bond O14-H···N4 2.26 Å,0.134
5,C2-C3-N4-H16 165°; C2-C3-C5-O6 -173°; C3-C5-O6-C7 179°; C5-O6-C7-C8 -179°; C2-C3-B13-O14 -146°,0.142